Computed geometry (gas phase, Å, at the energy minimum)

OCC[C@H]1CCC[C@H]2CSCCN[C@H]12, C11H21NOS

35
OCC[C@H]1CCC[C@H]2CSCCN[C@H]12
O 3.726 -0.814 0.987
C 2.907 -1.907 0.588
C 1.461 -1.480 0.725
C 1.083 -0.241 -0.092
C 1.303 -0.505 -1.584
C 0.828 0.634 -2.475
C -0.626 0.983 -2.190
C -0.797 1.336 -0.719
C -2.210 1.831 -0.394
S -3.440 0.559 -0.004
C -3.109 0.385 1.767
C -1.779 -0.261 2.126
N -0.644 0.464 1.569
C -0.376 0.156 0.160
H 4.643 -1.081 0.920
H 3.088 -2.775 1.227
H 3.131 -2.197 -0.442
H 1.272 -1.313 1.787
H 0.825 -2.316 0.419
H 1.725 0.591 0.216
H 0.763 -1.420 -1.855
H 2.361 -0.696 -1.769
H 0.963 0.365 -3.524
H 1.446 1.518 -2.292
H -0.947 1.820 -2.813
H -1.272 0.133 -2.436
H -0.120 2.167 -0.488
H -2.611 2.382 -1.246
H -2.190 2.508 0.458
H -3.171 1.378 2.212
H -3.929 -0.218 2.158
H -1.687 -0.252 3.214
H -1.794 -1.310 1.800
H 0.176 0.279 2.126
H -0.997 -0.702 -0.136

Rotational constants (GHz): 0.982, 0.399, 0.311

OCC[C@H]1CCC[C@H]2CSCCN[C@@H]12, C11H21NOS

35
OCC[C@H]1CCC[C@H]2CSCCN[C@@H]12
O -2.463 1.344 2.241
C -1.309 0.664 2.722
C -0.012 1.197 2.142
C 0.029 1.265 0.620
C 1.374 1.813 0.148
C 1.429 1.955 -1.369
C 1.092 0.638 -2.060
C -0.249 0.094 -1.573
C -0.708 -1.123 -2.370
S 0.180 -2.681 -2.114
C -0.504 -3.094 -0.497
C 0.235 -2.424 0.672
N 0.730 -1.082 0.441
C -0.243 -0.097 -0.042
H -2.389 2.267 2.492
H -1.455 -0.378 2.444
H -1.269 0.703 3.815
H 0.804 0.560 2.491
H 0.172 2.201 2.541
H -0.760 1.945 0.282
H 2.163 1.135 0.487
H 1.563 2.777 0.626
H 0.704 2.713 -1.682
H 2.412 2.308 -1.684
H 1.884 -0.096 -1.882
H 1.050 0.777 -3.143
H -0.999 0.870 -1.774
H -1.763 -1.330 -2.175
H -0.611 -0.911 -3.436
H -0.464 -4.179 -0.395
H -1.557 -2.810 -0.516
H -0.434 -2.412 1.537
H 1.095 -3.036 0.945
H 1.509 -1.138 -0.200
H -1.237 -0.436 0.264

Rotational constants (GHz): 0.832, 0.469, 0.363

OCC[C@H]1CCC[C@@H]2CSCCN[C@H]12, C11H21NOS

35
OCC[C@H]1CCC[C@@H]2CSCCN[C@H]12
O 0.347 1.890 3.542
C -0.038 2.620 2.382
C 0.430 1.853 1.165
C -0.085 0.412 1.099
C -1.612 0.318 1.094
C -2.205 0.868 -0.198
C -1.622 0.124 -1.393
C -0.094 0.173 -1.430
C 0.383 -0.628 -2.644
S 2.107 -1.172 -2.642
C 1.913 -2.697 -1.687
C 1.604 -2.510 -0.211
N 0.364 -1.776 0.018
C 0.515 -0.318 -0.111
H 0.092 2.393 4.316
H -1.124 2.754 2.359
H 0.420 3.613 2.384
H 0.133 2.419 0.280
H 1.522 1.830 1.172
H 0.290 -0.089 1.996
H -2.023 0.828 1.966
H -1.904 -0.732 1.187
H -1.997 1.938 -0.286
H -3.291 0.763 -0.186
H -2.024 0.517 -2.330
H -1.919 -0.927 -1.332
H 0.225 1.212 -1.564
H 0.252 -0.037 -3.550
H -0.226 -1.527 -2.751
H 2.859 -3.229 -1.798
H 1.130 -3.288 -2.162
H 1.494 -3.501 0.234
H 2.462 -2.020 0.270
H 0.036 -1.991 0.950
H 1.585 -0.083 -0.137

Rotational constants (GHz): 1.025, 0.370, 0.332

OCC[C@H]1CCC[C@@H]2CSCCN[C@@H]12, C11H21NOS

35
OCC[C@H]1CCC[C@@H]2CSCCN[C@@H]12
O 4.278 -0.415 -1.390
C 3.089 0.343 -1.563
C 1.965 -0.127 -0.658
C 0.713 0.744 -0.757
C 0.032 0.691 -2.129
C -0.645 -0.650 -2.387
C -1.626 -0.989 -1.271
C -0.950 -0.967 0.100
C -1.916 -1.386 1.212
S -2.975 -0.085 1.891
C -1.837 0.562 3.140
C -0.628 1.323 2.603
N 0.237 0.624 1.666
C -0.322 0.413 0.330
H 4.550 -0.330 -0.474
H 2.824 0.219 -2.611
H 3.281 1.408 -1.394
H 2.320 -0.090 0.377
H 1.751 -1.172 -0.889
H 1.027 1.775 -0.566
H 0.745 0.918 -2.923
H -0.728 1.477 -2.163
H -1.163 -0.626 -3.347
H 0.106 -1.441 -2.458
H -2.072 -1.972 -1.444
H -2.446 -0.263 -1.265
H -0.149 -1.716 0.092
H -2.589 -2.158 0.836
H -1.380 -1.819 2.058
H -1.514 -0.280 3.757
H -2.435 1.221 3.771
H -0.968 2.236 2.111
H -0.022 1.630 3.459
H 0.579 -0.240 2.067
H -1.131 1.141 0.218

Rotational constants (GHz): 1.036, 0.365, 0.304

OCC[C@H]1CCC[C@H]2NCC[C@H]12, C10H19NO

31
OCC[C@H]1CCC[C@H]2NCC[C@H]12
O -1.098 -3.363 -1.369
C -1.711 -2.866 -0.187
C -0.822 -1.900 0.578
C -0.421 -0.647 -0.197
C -1.630 0.184 -0.645
C -1.238 1.485 -1.348
C -0.290 2.340 -0.505
C 0.905 1.492 -0.131
N 1.853 2.091 0.797
C 2.693 0.979 1.290
C 1.825 -0.291 1.119
C 0.481 0.251 0.635
H -0.986 -2.631 -1.977
H -2.674 -2.404 -0.421
H -1.912 -3.743 0.425
H -1.347 -1.599 1.491
H 0.080 -2.434 0.886
H 0.148 -0.952 -1.086
H -2.228 0.420 0.242
H -2.276 -0.399 -1.306
H -0.747 1.243 -2.296
H -2.136 2.051 -1.599
H 0.012 3.232 -1.057
H -0.784 2.672 0.412
H 1.396 1.158 -1.063
H 2.415 2.807 0.357
H 2.959 1.154 2.332
H 3.622 0.880 0.722
H 2.253 -0.946 0.358
H 1.748 -0.863 2.041
H -0.091 0.601 1.503

Rotational constants (GHz): 1.460, 0.619, 0.476

OCC[C@H]1CCC[C@H]2NCC[C@@H]12, C10H19NO

31
OCC[C@H]1CCC[C@H]2NCC[C@@H]12
O -2.490 -0.048 -2.593
C -2.667 -0.595 -1.292
C -2.169 0.323 -0.190
C -0.704 0.735 -0.320
C -0.312 1.702 0.794
C 1.151 2.114 0.686
C 2.054 0.890 0.761
C 1.736 -0.106 -0.348
N 2.422 -1.378 -0.096
C 1.544 -2.125 0.829
C 0.128 -1.504 0.737
C 0.242 -0.467 -0.390
H -3.016 0.751 -2.652
H -3.718 -0.844 -1.121
H -2.109 -1.530 -1.296
H -2.791 1.224 -0.171
H -2.327 -0.179 0.770
H -0.595 1.272 -1.268
H -0.962 2.580 0.750
H -0.485 1.237 1.770
H 1.311 2.630 -0.266
H 1.407 2.821 1.476
H 1.917 0.402 1.731
H 3.108 1.162 0.696
H 2.072 0.305 -1.302
H 2.471 -1.886 -0.969
H 1.552 -3.180 0.564
H 1.933 -2.044 1.843
H -0.634 -2.254 0.527
H -0.142 -1.028 1.681
H 0.071 -0.979 -1.342

Rotational constants (GHz): 1.339, 0.692, 0.551